Enthalpies of isomers (computed, isolated molecules, 298.15 K):

C7H11ClO (±0.4 kcal/mol)

isomer: enthalpy above the lowest of these (kcal/mol)
CO[C@@H]1CCC=C[C@H]1Cl: 0.0
O=C(CCCl)CC1CC1: 2.5
O/C(=C\Cl)CC1CCC1: 8.8

C15H16N2O4 (±0.9 kcal/mol)

CC(C)c1c(C(=O)O)cnnc1O[C@@H](O)c1ccccc1: 0.0
CN[C@@H](OCOc1ccccc1)C(=O)c1cnccc1O: 10.7
CC(=O)c1cc(N(CO)c2ccc(/C=N\O)o2)ccc1C: 44.8

C9H14O2 (±0.2 kcal/mol)

COCC(=O)/C=C/CC1CC1: 0.0
COCC(=O)/C=C\CC1CC1: 2.3

C11H13NO3 (±0.2 kcal/mol)

Nc1ccc(C(=O)/C=C\[C@@H](O)CO)cc1: 0.0
Nc1ccc(C(=O)/C=C/[C@@H](O)CO)cc1: 1.3

C16H22FNO4S (±1 kcal/mol)

CCO[C@@H]1C[C@H](F)CC[C@H]1S(=O)(=O)NCC(=O)c1ccccc1: 0.0
CN(CF)[C@@H]1c2cscc2C[C@H]2CCOC[C@@]21OCCC(=O)O: 4.4

C18H25NO4S (±0.3 kcal/mol)

N#C[C@@H]1[C@@H]2CS[C@H](C[C@H](O)C(=O)O[C@@H]3CCC[C@H]4CCC[C@@H]43)O[C@H]12: 0.0
N#C[C@@H]1[C@@H]2CS[C@@H](C[C@H](O)C(=O)O[C@H]3CCC[C@H]4CCC[C@H]43)O[C@@H]12: 27.9
N#C[C@@H]1[C@@H]2CS[C@H](C[C@H](O)C(=O)O[C@H]3CCC[C@H]4CCC[C@H]43)O[C@@H]12: 31.2